## Conformers (computed, isolated molecules, atoms numbered as in the SMILES, hydrogens last, ±0.004 eV)

### C#C[C@H](C)CC=O

conformer: shape | ΔE (eV)
1: C2-C3-C5-C6 -166°; C3-C5-C6-O7 7° | 0.000
2: C2-C3-C5-C6 -70°; C3-C5-C6-O7 -12° | 0.036
3: C2-C3-C5-C6 63°; C3-C5-C6-O7 125° | 0.049
4: C2-C3-C5-C6 -172°; C3-C5-C6-O7 -126° | 0.052
5: C2-C3-C5-C6 63°; C3-C5-C6-O7 3° | 0.088

15
C#C[C@H](C)CC=O conformer 1, 0.000 eV
C -0.4736 1.5190 2.4229
C -0.0760 0.9523 1.4355
C 0.3739 0.2652 0.2231
C 0.2267 1.1729 -0.9994
C -0.4018 -1.0399 0.0507
C 0.1981 -1.9776 -0.9589
O 1.2588 -1.8062 -1.5088
H -0.8111 2.0205 3.2954
H 1.4294 0.0132 0.3417
H -0.8203 1.4367 -1.1472
H 0.7911 2.0922 -0.8606
H 0.5976 0.6673 -1.8877
H -1.4392 -0.8417 -0.2334
H -0.4560 -1.5898 0.9950
H -0.3976 -2.8841 -1.1682

15
C#C[C@H](C)CC=O conformer 2, 0.036 eV
C -1.4863 -0.1261 2.1141
C -0.7263 0.1595 1.2232
C 0.1573 0.5059 0.1072
C -0.4349 1.6511 -0.7139
C 0.4083 -0.7194 -0.7685
C 1.2641 -1.7728 -0.1189
O 1.8873 -1.6075 0.9001
H -2.1383 -0.3782 2.9127
H 1.1145 0.8190 0.5274
H -1.3810 1.3501 -1.1625
H -0.6192 2.5193 -0.0853
H 0.2508 1.9370 -1.5107
H 0.9214 -0.4247 -1.6905
H -0.5344 -1.1767 -1.0782
H 1.3167 -2.7366 -0.6562

15
C#C[C@H](C)CC=O conformer 3, 0.049 eV
C 2.0752 -1.5678 -0.3299
C 0.9466 -1.1461 -0.2837
C -0.4183 -0.6129 -0.2309
C -0.7027 0.2902 -1.4319
C -0.6764 0.1222 1.0962
C 0.2174 1.3195 1.2689
O -0.1883 2.4372 1.4810
H 3.0669 -1.9446 -0.3728
H -1.1018 -1.4634 -0.2662
H -0.0326 1.1490 -1.4372
H -1.7270 0.6576 -1.3886
H -0.5631 -0.2543 -2.3630
H -0.4835 -0.5622 1.9256
H -1.7123 0.4543 1.1454
H 1.3000 1.1212 1.1871

15
C#C[C@H](C)CC=O conformer 4, 0.052 eV
C 2.8557 0.3915 0.3879
C 1.6779 0.1366 0.4197
C 0.2471 -0.1709 0.4145
C -0.0249 -1.4856 -0.3176
C -0.5375 0.9897 -0.2167
C -2.0176 0.7932 -0.0502
O -2.8179 0.8050 -0.9523
H 3.8930 0.6157 0.3662
H -0.0747 -0.2749 1.4551
H 0.2857 -1.4057 -1.3582
H 0.5243 -2.3032 0.1432
H -1.0879 -1.7250 -0.2959
H -0.3019 1.0862 -1.2753
H -0.2660 1.9201 0.2877
H -2.3551 0.6275 0.9919

### O=S(=O)(Nc1ccccc1)c1ncncn1

1: O1-S2-N4-C5 173°; S2-N4-C5-C6 60°; O1-S2-C11-N12 105° | 0.000
2: O1-S2-N4-C5 -54°; S2-N4-C5-C6 -123°; O1-S2-C11-N12 -27° | 0.000
3: O1-S2-N4-C5 -50°; S2-N4-C5-C6 -111°; O1-S2-C11-N12 30° | 0.199

### O/N=C/[C@H]1CCCc2ccncc21

1: H14-O1-N2-C3 -179°; N2-C3-C4-C5 115° | 0.000
2: H14-O1-N2-C3 -180°; N2-C3-C4-C5 117° | 0.020
3: H14-O1-N2-C3 180°; N2-C3-C4-C5 8° | 0.037
4: H14-O1-N2-C3 178°; N2-C3-C4-C5 -115° | 0.044